Computed conformers (isolated molecules, atoms numbered as in the SMILES, hydrogens last, ±0.1 kcal/mol)

CN[C@]1(C(=O)O)Cc2c(/C=N\O)ncnc2[C@@H](C)N1C(=O)OC

conformer,shape,relative energy (kcal/mol)
1,C1-N2-C3-C4 72°; N2-C3-C4-O5 -19°; C3-C4-O6-H28 178°; C8-C9-C10-N11 -179°; C10-N11-O12-H32 -1°; hydrogen bond O12-H···N13 1.73 Å,0.00
2,C1-N2-C3-C4 -114°; N2-C3-C4-O5 178°; C3-C4-O6-H28 5°; C8-C9-C10-N11 -63°; C10-N11-O12-H32 -179°; hydrogen bond N2-H···O12 2.13 Å; hydrogen bond O6-H···N2 1.84 Å,0.04
3,C1-N2-C3-C4 -162°; N2-C3-C4-O5 -10°; C3-C4-O6-H28 178°; C8-C9-C10-N11 179°; C10-N11-O12-H32 0°; hydrogen bond O12-H···N13 1.73 Å,1.16
4,C1-N2-C3-C4 59°; N2-C3-C4-O5 -118°; C3-C4-O6-H28 3°; C8-C9-C10-N11 -60°; C10-N11-O12-H32 -177°; hydrogen bond N2-H···O21 1.98 Å; hydrogen bond O6-H···O21 1.81 Å,4.51
5,C1-N2-C3-C4 73°; N2-C3-C4-O5 173°; C3-C4-O6-H28 -177°; C8-C9-C10-N11 -114°; C10-N11-O12-H32 -178°,6.01

CN[C@]1(C(=O)OC)CC[C@H](B(O)O)CCS1

conformer,shape,relative energy (kcal/mol)
1,C1-N2-C3-C4 60°; N2-C3-C4-O5 -152°; C3-C4-O6-C7 174°; C9-C10-B11-O12 -21°; C10-B11-O12-H29 -178°,0.00
2,C1-N2-C3-C4 55°; N2-C3-C4-O5 -125°; C3-C4-O6-C7 178°; C9-C10-B11-O12 -140°; C10-B11-O12-H29 -178°,1.09
3,C1-N2-C3-C4 54°; N2-C3-C4-O5 -122°; C3-C4-O6-C7 179°; C9-C10-B11-O12 136°; C10-B11-O12-H29 -4°,1.26
4,C1-N2-C3-C4 -55°; N2-C3-C4-O5 -26°; C3-C4-O6-C7 178°; C9-C10-B11-O12 17°; C10-B11-O12-H29 177°,3.07